**Conformers (calculated, isolated molecules, atoms numbered as in the SMILES, hydrogens last, ±0.004 eV)**

**COc1nccc(CCO)c1C(F)F**

| conformer | shape | ΔE (eV) |
| --- | --- | --- |
| 1 | C1-O2-C3-N4 0°; C6-C7-C8-C9 -83°; C7-C8-C9-O10 63°; C8-C9-O10-H24 -71°; C7-C11-C12-F13 62° | 0.000 |
| 2 | C1-O2-C3-N4 -1°; C6-C7-C8-C9 -81°; C7-C8-C9-O10 68°; C8-C9-O10-H24 -171°; C7-C11-C12-F13 -54° | 0.017 |
| 3 | C1-O2-C3-N4 0°; C6-C7-C8-C9 80°; C7-C8-C9-O10 -174°; C8-C9-O10-H24 -171°; C7-C11-C12-F13 -64° | 0.042 |
| 4 | C1-O2-C3-N4 -1°; C6-C7-C8-C9 15°; C7-C8-C9-O10 -70°; C8-C9-O10-H24 -62°; C7-C11-C12-F13 -52° | 0.073 |

**COc1ncccc1C(=O)S(C)(=O)=O**

| conformer | shape | ΔE (eV) |
| --- | --- | --- |
| 1 | C1-O2-C3-N4 -1°; C7-C8-C9-O10 -169°; C8-C9-S11-C12 175° | 0.000 |
| 2 | C1-O2-C3-N4 8°; C7-C8-C9-O10 22°; C8-C9-S11-C12 156° | 0.032 |
| 3 | C1-O2-C3-N4 13°; C7-C8-C9-O10 55°; C8-C9-S11-C12 -121° | 0.132 |